Reaction thermochemistry, computed (gas phase, 298.15 K, from a machine-learned potential, ±0.6 kcal/mol)

| reaction | type | ΔH (kcal/mol) | ΔG (kcal/mol) | log10 K |
| --- | --- | --- | --- | --- |
| C#CC1CCN=N1 + C -> C#C + CC1CCN=N1 | exchange of groups with methane | 3.3 | 3.3 | -2.4 |
| C1CC(C2CO2)N=N1 + ClCl -> ClC1(C2CO2)CCN=N1 + Cl | chlorination of a saturated carbon | -30.1 | -29.5 | 21.6 |
| C=C(C)C1CCN=N1 + C -> C=CC1CCN=N1 + CC | exchange of groups with methane | 6.3 | 5.5 | -4.0 |
| C=CC1CCN=N1 + O -> CC(O)C1CCN=N1 | addition of water to the C=C bond | -15.1 | -3.4 | 2.5 |
| CC(=O)NC1CCN=N1 + O -> CC(=O)O + NC1CCN=N1 | hydrolysis of the C(=O)-N bond | 2.8 | 1.1 | -0.8 |
| CC(C)(C)C1CCN=N1 + ClCl -> CC(C)(C)C1N=NCC1Cl + Cl | chlorination of a saturated carbon | -28.7 | -28.0 | 20.5 |